## Calculated geometry of C#CCNC(=O)OCC#C, C7H7NO2 (gas phase, Å, at the energy minimum)

17
C#CCNC(=O)OCC#C C7H7NO2
C 2.12 -1.35 -2.18
C -1.05 1.71 3.48
H 0.94 0.37 -2.45
H 2.11 0.48 -1.15
H 3.21 -3.16 -2.98
N 0.38 -0.63 -0.72
H 0.41 -1.55 -0.33
O -1.31 -0.32 0.69
C 1.41 -0.19 -1.64
C -1.56 1.20 2.52
C -0.48 0.28 -0.20
O -0.51 1.45 -0.49
H -3.04 -0.04 1.68
H -0.59 2.16 4.33
C -2.20 0.57 1.36
H -2.54 1.34 0.67
C 2.70 -2.31 -2.60

Rotational constants (GHz): 3.947, 0.536, 0.534